Conformers (computed, gas phase, atoms numbered as in the SMILES, hydrogens last, ±0.004 eV)

**CP(C)[C@]1(C)[C@H]2C[C@H]2C[C@@H](C(F)(F)F)[C@H]1COc1nnno1**

{"conformer": "1", "shape": "C1-P2-C4-C5 63°; C9-C10-C11-F12 53°; C10-C15-C16-O17 -81°; C15-C16-O17-C18 -76°; C16-O17-C18-N19 0°", "relative_energy_ev": 0.000}
{"conformer": "2", "shape": "C1-P2-C4-C5 -40°; C9-C10-C11-F12 179°; C10-C15-C16-O17 -95°; C15-C16-O17-C18 172°; C16-O17-C18-N19 2°", "relative_energy_ev": 0.033}
{"conformer": "3", "shape": "C1-P2-C4-C5 -45°; C9-C10-C11-F12 53°; C10-C15-C16-O17 -150°; C15-C16-O17-C18 -168°; C16-O17-C18-N19 2°", "relative_energy_ev": 0.036}
{"conformer": "4", "shape": "C1-P2-C4-C5 -44°; C9-C10-C11-F12 -65°; C10-C15-C16-O17 64°; C15-C16-O17-C18 178°; C16-O17-C18-N19 0°", "relative_energy_ev": 0.045}
{"conformer": "5", "shape": "C1-P2-C4-C5 57°; C9-C10-C11-F12 175°; C10-C15-C16-O17 63°; C15-C16-O17-C18 -180°; C16-O17-C18-N19 -2°", "relative_energy_ev": 0.095}

**CP(C)[C@]1(C)[C@H]2C[C@H]2C[C@@H](C(F)(F)F)[C@@H]1COc1nnno1**

{"conformer": "1", "shape": "C1-P2-C4-C5 46°; C9-C10-C11-F12 70°; C10-C15-C16-O17 89°; C15-C16-O17-C18 -171°; C16-O17-C18-N19 -2°", "relative_energy_ev": 0.000}
{"conformer": "2", "shape": "C1-P2-C4-C5 -49°; C9-C10-C11-F12 64°; C10-C15-C16-O17 -67°; C15-C16-O17-C18 -165°; C16-O17-C18-N19 -5°", "relative_energy_ev": 0.016}
{"conformer": "3", "shape": "C1-P2-C4-C5 65°; C9-C10-C11-F12 -50°; C10-C15-C16-O17 84°; C15-C16-O17-C18 -173°; C16-O17-C18-N19 -3°", "relative_energy_ev": 0.026}
{"conformer": "4", "shape": "C1-P2-C4-C5 43°; C9-C10-C11-F12 -160°; C10-C15-C16-O17 150°; C15-C16-O17-C18 177°; C16-O17-C18-N19 1°", "relative_energy_ev": 0.058}
{"conformer": "5", "shape": "C1-P2-C4-C5 -47°; C9-C10-C11-F12 -176°; C10-C15-C16-O17 -66°; C15-C16-O17-C18 -154°; C16-O17-C18-N19 173°", "relative_energy_ev": 0.104}

**COC[C@H](Cl)CCC(F)(F)F**

{"conformer": "1", "shape": "C1-O2-C3-C4 -179°; O2-C3-C4-Cl5 -174°; C3-C4-C6-C7 -176°; C4-C6-C7-C8 176°; C6-C7-C8-F9 -61°", "relative_energy_ev": 0.000}
{"conformer": "2", "shape": "C1-O2-C3-C4 178°; O2-C3-C4-Cl5 177°; C3-C4-C6-C7 55°; C4-C6-C7-C8 178°; C6-C7-C8-F9 60°", "relative_energy_ev": 0.014}
{"conformer": "3", "shape": "C1-O2-C3-C4 178°; O2-C3-C4-Cl5 -177°; C3-C4-C6-C7 179°; C4-C6-C7-C8 71°; C6-C7-C8-F9 174°", "relative_energy_ev": 0.031}
{"conformer": "4", "shape": "C1-O2-C3-C4 -177°; O2-C3-C4-Cl5 70°; C3-C4-C6-C7 -174°; C4-C6-C7-C8 176°; C6-C7-C8-F9 -60°", "relative_energy_ev": 0.052}
{"conformer": "5", "shape": "C1-O2-C3-C4 176°; O2-C3-C4-Cl5 -67°; C3-C4-C6-C7 -177°; C4-C6-C7-C8 176°; C6-C7-C8-F9 -180°", "relative_energy_ev": 0.056}

**C=C(CC#N)CO/C=C/CN**

{"conformer": "1", "shape": "C1-C2-C3-C4 -1°; C1-C2-C6-O7 -127°; C2-C6-O7-C8 -178°; C6-O7-C8-C9 0°; C8-C9-C10-N11 121°", "relative_energy_ev": 0.000}
{"conformer": "2", "shape": "C1-C2-C3-C4 -2°; C1-C2-C6-O7 -141°; C2-C6-O7-C8 73°; C6-O7-C8-C9 1°; C8-C9-C10-N11 123°", "relative_energy_ev": 0.023}
{"conformer": "3", "shape": "C1-C2-C3-C4 0°; C1-C2-C6-O7 1°; C2-C6-O7-C8 180°; C6-O7-C8-C9 1°; C8-C9-C10-N11 123°", "relative_energy_ev": 0.051}
{"conformer": "4", "shape": "C1-C2-C3-C4 -122°; C1-C2-C6-O7 -128°; C2-C6-O7-C8 -178°; C6-O7-C8-C9 -1°; C8-C9-C10-N11 -10°", "relative_energy_ev": 0.054}
{"conformer": "5", "shape": "C1-C2-C3-C4 -123°; C1-C2-C6-O7 -127°; C2-C6-O7-C8 -177°; C6-O7-C8-C9 -1°; C8-C9-C10-N11 2°", "relative_energy_ev": 0.068}

**C=C(CC#N)CO/C=C\CN**

{"conformer": "1", "shape": "C1-C2-C3-C4 -130°; C1-C2-C6-O7 -131°; C2-C6-O7-C8 67°; C6-O7-C8-C9 -153°; C8-C9-C10-N11 38°", "relative_energy_ev": 0.000}
{"conformer": "2", "shape": "C1-C2-C3-C4 3°; C1-C2-C6-O7 129°; C2-C6-O7-C8 -67°; C6-O7-C8-C9 160°; C8-C9-C10-N11 110°", "relative_energy_ev": 0.031}
{"conformer": "3", "shape": "C1-C2-C3-C4 -135°; C1-C2-C6-O7 -136°; C2-C6-O7-C8 -162°; C6-O7-C8-C9 145°; C8-C9-C10-N11 -111°", "relative_energy_ev": 0.039}
{"conformer": "4", "shape": "C1-C2-C3-C4 -122°; C1-C2-C6-O7 -130°; C2-C6-O7-C8 66°; C6-O7-C8-C9 -158°; C8-C9-C10-N11 135°", "relative_energy_ev": 0.049}
{"conformer": "5", "shape": "C1-C2-C3-C4 -2°; C1-C2-C6-O7 -128°; C2-C6-O7-C8 -175°; C6-O7-C8-C9 170°; C8-C9-C10-N11 -130°", "relative_energy_ev": 0.066}

**OC/C=C/C=C/C1CC1**

{"conformer": "1", "shape": "H10-O1-C2-C3 53°; O1-C2-C3-C4 -120°; C3-C4-C5-C6 179°; C5-C6-C7-C8 -19°", "relative_energy_ev": 0.000}
{"conformer": "2", "shape": "H10-O1-C2-C3 55°; O1-C2-C3-C4 -119°; C3-C4-C5-C6 180°; C5-C6-C7-C8 34°", "relative_energy_ev": 0.016}
{"conformer": "3", "shape": "H10-O1-C2-C3 179°; O1-C2-C3-C4 0°; C3-C4-C5-C6 -180°; C5-C6-C7-C8 -20°", "relative_energy_ev": 0.048}
{"conformer": "4", "shape": "H10-O1-C2-C3 170°; O1-C2-C3-C4 124°; C3-C4-C5-C6 -180°; C5-C6-C7-C8 -19°", "relative_energy_ev": 0.057}
{"conformer": "5", "shape": "H10-O1-C2-C3 -55°; O1-C2-C3-C4 120°; C3-C4-C5-C6 -31°; C5-C6-C7-C8 -43°", "relative_energy_ev": 0.149}